## Conformers of O=C(CCF)OC(=O)Cc1ccncc1, computed (isolated molecules, atoms numbered as in the SMILES, hydrogens last, ±0.004 eV)

conformer: shape | relative energy (eV)
- 1: O1-C2-C3-C4 16°; C2-C3-C4-F5 70°; O1-C2-O6-C7 -15°; C2-O6-C7-O8 134°; O6-C7-C9-C10 -44° | 0.000
- 2: O1-C2-C3-C4 21°; C2-C3-C4-F5 71°; O1-C2-O6-C7 17°; C2-O6-C7-O8 -140°; O6-C7-C9-C10 38° | 0.022
- 3: O1-C2-C3-C4 0°; C2-C3-C4-F5 -179°; O1-C2-O6-C7 -19°; C2-O6-C7-O8 140°; O6-C7-C9-C10 -38° | 0.028
- 4: O1-C2-C3-C4 -88°; C2-C3-C4-F5 -179°; O1-C2-O6-C7 12°; C2-O6-C7-O8 -138°; O6-C7-C9-C10 39° | 0.047
- 5: O1-C2-C3-C4 -56°; C2-C3-C4-F5 173°; O1-C2-O6-C7 128°; C2-O6-C7-O8 -11°; O6-C7-C9-C10 -77° | 0.076